Computed reaction thermochemistry (isolated molecules, 298.15 K, ±3 kJ/mol)

reaction: heat of reaction (kJ/mol)
CC(=O)CNC(=O)C(N)N + NO = CC(CNC(=O)C(N)N)=NO + O: -43
CC(=O)CNC(=O)C(N)N + CO = COC(C)(O)CNC(=O)C(N)N: -41
CC(=O)CNC(=O)C(N)NC(C)=O + [H][H] = CC(=O)NC(N)C(=O)NCC(C)O: -56
CC(=O)CNC(=O)C(N)NC(C)=O + O = CC(=O)CN + CC(=O)NC(N)C(=O)O: 40
CC(=O)CNC(=O)C(N)S + O = CC(O)(O)CNC(=O)C(N)S: -31
CC(=O)CNC(=O)C(N)S + CO = COC(C)(O)CNC(=O)C(N)S: -38
CC(=O)CNC(=O)C(N)c1ccccc1 + ClCl = NC(C(=O)NCC(=O)CCl)c1ccccc1 + Cl: -101
CC(=O)CNC(=O)C(N)c1ccccc1 + ClCl = CC(=O)CNC(=O)C(N)c1ccccc1Cl + Cl: -122
CC(=O)CNC(=O)CN + NO = CC(CNC(=O)CN)=NO + O: -42
CC(=O)CNC(=O)CN + CN = CN=C(C)CNC(=O)CN + O: -3
CC(=O)NC(N)C(=O)NCBr + ClCl = CC(=O)NC(N)(Cl)C(=O)NCBr + Cl: -116
CC(=O)NC(N)C(=O)NCBr + N = CC(=O)NC(N)C(=O)NCN + Br: 5
CC(=O)NC(N)C(=O)NCC#N + O = CC(=O)NC(N)C(=O)O + N#CCN: 27
CC(=O)NC(N)C(=O)NCC#N + ClCl = N#CCNC(=O)C(N)NC(=O)CCl + Cl: -107
CC(=O)NC(N)C(=O)NCC(=O)O + C = CC(=O)O + CNC(=O)C(N)NC(C)=O: 9
CC(=O)NC(N)C(=O)NCC(=O)O + C = CC + NC(NC=O)C(=O)NCC(=O)O: 46